Calculated reaction energies (isolated molecules, 298.15 K, ±0.4 to 1.2 kcal/mol)

reaction: heat of reaction (kcal/mol); ΔG (kcal/mol); log10 K
O=C(OCC(=O)n1cccc1)C1CSOC1(C(=O)CF)[N+](=O)[O-] + NO (hydroxylamine) → O=C(OCC(=NO)n1cccc1)C1CSOC1(C(=O)CF)[N+](=O)[O-] + O (water): 0.1; 2.9; -2.1
C=[N+]=[N-] (diazomethane) + O (water) → CO (methanol) + N#N (nitrogen): -54.5; -54.4; 39.9
CSc1ncc(Cc2ccccc2)cn1 + ClCl (chlorine) → ClCSc1ncc(Cc2ccccc2)cn1 + Cl (hydrogen chloride): -26.0; -25.2; 18.4